Computed forces (±0.009 eV/Å), one bond to hydrogen stretched or pressed. Atoms in the order of the SMILES, hydrogens last

molecule,bond,relaxed length (Å),length (Å),"force on H, away from its neighbour (eV/Å)",energy above the relaxed shape (eV)
C#CCCC(=O)OC(=O)CC1CC1,C10–H20,1.090,1.309,-3.973,0.533
C/C(=C/N)c1ccc(C(F)(F)F)cc1,C1–H15,1.091,1.418,-4.317,0.964
CC(C)[C@@H]1CC[C@@H](CO)CC1,C8–H26,1.090,1.306,-3.896,0.520
C[C@H](O)/C=C\c1ccc(F)cc1,C7–H20,1.081,0.951,6.702,0.382
O=C(O)Cc1ccc(Oc2ccccc2)cc1,C7–H22,1.081,0.951,6.697,0.382
C#CC[C@H](C#CC)C(=O)O,C3–H12,1.089,1.003,3.712,0.149